## Computed heats of reaction (gas phase, 298.15 K, ±3 kJ/mol)

| reaction | heat of reaction (kJ/mol) | ΔG (kJ/mol) |
| --- | --- | --- |
| CC(=O)OCN=CC1CC1 + methane, C -> ethane, CC + O=COCN=CC1CC1 | 47.4 | 44.7 |
| CC(=O)OCN=CC1CC1 + hydrogen, [H][H] -> CC(=O)OCNCC1CC1 | -97.9 | -61.7 |